Computed bonds broken and formed (gas phase, 298.15 K, bond dissociation enthalpies in kcal/mol, ±0.5 kcal/mol)

CCC(=O)N(C)CSC + S -> CSCN(C)C(=O)CS + C
Broken: C-C in CCC(=O)N(C)CSC 86.8, S-H in S 90.9
Formed: C-S in CSCN(C)C(=O)CS 70.4, C-H in C 104.7
ΔH = 177.7 - 175.1 = 2.6 kcal/mol

C=C=Cc1ccc(N)cc1 + ClCl -> NCl + C=C=Cc1ccc(Cl)cc1
Broken: N-C in C=C=Cc1ccc(N)cc1 104.3, Cl-Cl in ClCl 57.8
Formed: N-Cl in NCl 61.3, C-Cl in C=C=Cc1ccc(Cl)cc1 97.2
ΔH = 162.1 - 158.5 = 3.6 kcal/mol